Molecules relaxed and distorted: computed positions (Å); atoms in the order of the SMILES, hydrogens last

C#CCCN(C=O)Cc1ccc(C#N)cc1:

Relaxed:
atom x y z
C1 -3.175 0.541 -0.640
C2 -2.274 1.125 -0.093
C3 -1.153 1.841 0.505
C4 -0.223 2.427 -0.567
N5 0.378 1.436 -1.431
C6 -0.174 1.140 -2.638
O7 0.205 0.249 -3.372
C8 1.520 0.668 -0.967
C9 1.159 -0.451 -0.021
C10 1.766 -0.550 1.229
C11 1.425 -1.571 2.105
C12 0.461 -2.506 1.727
C13 0.093 -3.557 2.632
N14 -0.204 -4.402 3.365
C15 -0.146 -2.420 0.471
C16 0.205 -1.399 -0.396
H17 -3.977 0.023 -1.107
H18 -1.526 2.658 1.125
H19 -0.597 1.168 1.159
H20 -0.792 3.116 -1.191
H21 0.572 2.996 -0.083
H22 -1.010 1.806 -2.892
H23 2.220 1.351 -0.484
H24 1.995 0.256 -1.857
H25 2.508 0.180 1.524
H26 1.892 -1.646 3.076
H27 -0.888 -3.152 0.187
H28 -0.261 -1.327 -1.370

5331 meV higher:
atom x y z
C1 -3.278 0.463 -0.584
C2 -2.337 1.090 -0.157
C3 -1.149 1.890 0.444
C4 -0.241 2.522 -0.531
N5 0.485 1.449 -1.324
C6 -0.138 1.146 -2.627
O7 0.134 0.183 -3.322
C8 1.479 0.717 -1.002
C9 1.213 -0.547 -0.018
C10 1.721 -0.478 1.345
C11 1.434 -1.648 2.161
C12 0.394 -2.590 1.775
C13 0.097 -3.592 2.599
N14 -0.176 -4.465 3.365
C15 -0.209 -2.244 0.470
C16 0.189 -1.452 -0.451
H17 -3.896 0.071 -1.175
H18 -1.654 2.532 1.066
H19 -0.604 1.269 1.207
H20 -0.813 3.175 -1.291
H21 0.556 3.040 -0.095
H22 -0.959 1.722 -2.976
H23 2.210 1.461 -0.462
H24 2.016 0.207 -1.872
H25 2.475 0.153 1.530
H26 1.902 -1.698 3.113
H27 -0.935 -3.090 0.197
H28 -0.283 -1.360 -1.186

O=[N+]([O-])c1ccc(/C=C/F)cc1:

4937 meV higher:
atom x y z
O1 -3.486 -1.201 1.660
N2 -3.022 -1.476 0.686
O3 -3.461 -2.321 -0.120
C4 -1.612 -0.925 0.321
C5 -1.135 0.093 1.222
C6 0.067 0.664 0.946
C7 0.847 0.376 -0.382
C8 2.172 0.794 -0.563
C9 2.825 1.763 -0.090
F10 3.970 2.265 -0.505
C11 0.353 -0.784 -1.254
C12 -0.936 -1.128 -0.783
H13 -1.586 0.405 2.057
H14 0.688 1.388 1.588
H15 2.624 0.543 -1.751
H16 2.504 2.334 0.867
H17 0.753 -0.840 -2.049
H18 -1.513 -1.907 -1.555

Relaxed:
atom x y z
O1 -3.465 -1.055 1.663
N2 -2.928 -1.422 0.628
O3 -3.394 -2.243 -0.147
C4 -1.629 -0.829 0.291
C5 -1.067 0.095 1.159
C6 0.160 0.649 0.840
C7 0.828 0.290 -0.339
C8 2.125 0.847 -0.726
C9 2.808 1.753 -0.033
F10 3.989 2.201 -0.474
C11 0.228 -0.644 -1.188
C12 -1.001 -1.212 -0.881
H13 -1.591 0.364 2.064
H14 0.596 1.367 1.520
H15 2.561 0.494 -1.650
H16 2.521 2.211 0.901
H17 0.731 -0.930 -2.100
H18 -1.470 -1.935 -1.529